Computed positions (Å) and forces (meV/Å, ±9), one bond to hydrogen stretched or pressed. Atoms in the order of the SMILES, hydrogens last

molecule,bond,relaxed length (Å),length (Å),"force on H, away from its neighbour (meV/Å)",energy above the relaxed shape (meV)
O=C(O)CCSC(=O)CCO,C10–H19,1.088,0.957,6449,371
C=CCC[C@H](Cl)c1ccc(C(F)(F)F)cc1,C15–H27,1.081,1.189,-2818,168
C=CCN[C@H](C(C)=O)C(=O)O,C3–H15,1.096,1.417,-4116,913

O=C(O)CCSC(=O)CCO

21
positions, forces
O -2.106 2.913 1.045 11 -3 4
C -1.041 2.608 1.514 -18 13 -11
O -0.798 2.611 2.838 23 -11 -4
C 0.177 2.212 0.726 -7 11 14
C -0.160 1.893 -0.717 24 -1 3
S -1.156 0.398 -0.883 3 -21 1
C 0.128 -0.809 -0.758 -17 4 2
O 1.291 -0.517 -0.569 -23 -8 -6
C -0.355 -2.233 -0.914 32 122 12
C 0.684 -3.236 -0.440 2311 5693 421
O 1.842 -3.225 -1.246 95 85 -26
H -1.613 2.903 3.264 -18 7 9
H 0.873 3.054 0.771 2 -2 -5
H 0.671 1.374 1.213 1 -5 -4
H 0.748 1.744 -1.296 -12 2 2
H -0.754 2.688 -1.161 -1 4 -8
H -0.569 -2.395 -1.973 8 -5 -5
H -1.295 -2.350 -0.372 -6 -3 3
H 0.320 -4.119 -0.497 -2445 -5954 -403
H 0.933 -3.040 0.607 26 94 19
H 2.230 -2.350 -1.142 6 -21 -19

C=CCC[C@H](Cl)c1ccc(C(F)(F)F)cc1

28
positions, forces
C 2.840 -0.567 1.581 -1 -22 20
C 2.314 -1.748 1.261 -9 -6 -31
C 1.550 -2.023 0.001 -1 24 29
C 0.135 -2.544 0.268 20 -30 32
C -0.720 -1.539 1.028 3 0 1
Cl -2.325 -2.286 1.365 -3 1 -3
C -0.903 -0.238 0.298 12 59 5
C -0.412 0.939 0.855 20 -17 38
C -0.519 2.146 0.173 -17 -51 -21
C -1.122 2.173 -1.077 -61 39 -133
C -1.279 3.474 -1.807 -24 -13 -3
F -0.346 4.363 -1.451 8 9 0
F -1.196 3.315 -3.132 11 17 3
F -2.470 4.039 -1.559 9 -9 2
C -1.628 1.004 -1.641 -1129 66 -2316
C -1.517 -0.194 -0.954 -61 -47 -109
H 3.388 -0.426 2.502 4 2 0
H 2.740 0.286 0.923 1 18 -14
H 2.432 -2.583 1.945 -3 -5 4
H 2.078 -2.779 -0.584 3 -7 -7
H 1.509 -1.118 -0.607 2 -1 1
H -0.356 -2.785 -0.675 -9 -2 -18
H 0.179 -3.465 0.853 -1 21 -13
H -0.287 -1.342 2.005 -4 -3 -6
H 0.067 0.911 1.825 -10 0 -15
H -0.131 3.055 0.607 6 18 3
H -2.147 1.037 -2.710 1228 -70 2535
H -1.920 -1.101 -1.386 7 11 15

C=CCN[C@H](C(C)=O)C(=O)O

22
positions, forces
C -0.163 -3.415 1.822 49 -33 42
C 0.039 -2.106 1.956 -275 -230 -332
C -0.633 -1.079 1.104 -1483 -1271 -2558
N 0.364 -0.294 0.375 -322 -226 93
C -0.200 0.757 -0.441 32 105 29
C 0.543 0.848 -1.783 4 -7 13
C 0.202 1.981 -2.703 -52 6 16
O 1.357 -0.002 -2.062 25 -28 4
C -0.143 2.104 0.298 -40 -44 -54
O -0.763 3.071 -0.050 10 13 2
O 0.674 2.085 1.347 33 -6 42
H 0.340 -4.130 2.455 7 5 22
H -0.840 -3.803 1.073 3 35 -2
H 0.728 -1.734 2.705 -15 67 1
H -1.499 -1.699 0.170 2290 1774 2942
H -1.201 -0.388 1.735 -292 -159 -307
H 0.939 -0.887 -0.215 3 10 32
H -1.255 0.595 -0.689 -15 -53 16
H 0.629 1.783 -3.680 6 -4 -15
H 0.606 2.908 -2.299 8 11 3
H -0.876 2.119 -2.765 23 -7 -1
H 0.994 1.157 1.387 2 40 14